# Bond lengths and angles of FC(F)[C@@H]1CC[C@H]1C1CC1, calculated (gas phase, atoms numbered as in the SMILES, hydrogens last)

bond: length (Å)
- F1-C2: 1.363
- C2-F3: 1.363
- C2-C4: 1.496
- C4-C5: 1.542
- C5-C6: 1.545
- C6-C7: 1.547
- C7-C8: 1.493
- C8-C9: 1.502
- C9-C10: 1.504
- C7-C4: 1.548
- C10-C8: 1.504

angle: value (degrees)
- F1-C2-F3: 106.6
- F1-C2-C4: 110.2
- F3-C2-C4: 110.8
- C2-C4-C5: 119.1
- C2-C4-C7: 118.2
- C5-C4-C7: 88.6
- C4-C5-C6: 87.9
- C5-C6-C7: 88.6
- C6-C7-C8: 119.8
- C6-C7-C4: 87.6
- C8-C7-C4: 118.9
- C7-C8-C9: 119.4
- C7-C8-C10: 119.3
- C9-C8-C10: 60.1